Vibrations of COC(=O)[C@H](c1cccc(C(=O)O)n1)[C@@H]1CCN[C@H]2CSCC[C@H]12, C17H22N2O4S (computed, gas phase, harmonic):

Harmonic vibrations (cm^-1): 11, 26, 31, 47, 60, 80, 93, 105, 122, 155, 159, 167, 188, 191, 210, 241, 254, 277, 293, 311, 331, 337, 359, 392, 404, 410, 436, 465, 473, 516, 546, 549, 566, 619, 638, 662, 697, 725, 736, 746, 767, 769, 783, 785, 813, 824, 843, 855, 883, 909, 928, 934, 946, 953, 982, 986, 1017, 1019, 1026, 1048, 1050, 1060, 1086, 1093, 1098, 1127, 1151, 1160, 1164, 1166, 1172, 1185, 1188, 1201, 1216, 1221, 1234, 1240, 1253, 1267, 1285, 1300, 1318, 1318, 1329, 1334, 1342, 1351, 1365, 1376, 1390, 1393, 1399, 1410, 1415, 1466, 1466, 1474, 1477, 1484, 1492, 1496, 1500, 1505, 1507, 1510, 1620, 1642, 1797, 1833, 2964, 3009, 3020, 3028, 3028, 3036, 3036, 3063, 3067, 3089, 3093, 3095, 3104, 3109, 3111, 3151, 3183, 3193, 3207, 3228, 3484, 3602
Zero-point energy: 239.5 kcal/mol
Entropy at 298.15 K (vibrations below 60 cm^-1 counted as 60): 646.5 J/(mol K)
Rotational constants (GHz): 0.260, 0.190, 0.134